# Computed electron affinities of radicals (gas phase, 298.15 K, from a machine-learned potential, ±0.02 eV)

radical: anion | electron affinity (eV)
CC(C)COCC[NH]: CC(C)COCC[NH-] | 0.806
CC(C)CO[CH]C(N)=O: CC(C)CO[CH-]C(N)=O | 1.162
CC(C)CO[CH]C#N: CC(C)CO[CH-]C#N | 1.279
CC(C)CO[CH]C(=O)O: CC(C)CO[CH-]C(=O)O | 1.436
CC(C)COCC[O]: CC(C)COCC[O-] | 2.042
CC(C)(C)COC[S]: CC(C)(C)COC[S-] | 2.259
CC(C)COCC([NH])=O: CC(C)COCC([NH-])=O | 3.039